## Isomers, calculated (isolated molecules, 298.15 K)

### C14H21NO5S2 (±0.014 eV)

{"isomer": "C#C[C@]1(O[C@@H](C)C(=O)OCSC)C[C@H](SC)NC[C@@H]1C(=O)O", "relative_enthalpy_ev": 0.000}
{"isomer": "C#C[C@]1(O[C@H](C)C(=O)OCSC)C[C@@H](SC)NC[C@H]1C(=O)O", "relative_enthalpy_ev": 0.011}
{"isomer": "C#C[C@]1(O[C@H](C)C(=O)OCSC)C[C@H](SC)NC[C@@H]1C(=O)O", "relative_enthalpy_ev": 0.056}
{"isomer": "C#C[C@]1(O[C@H](C)C(=O)OCSC)C[C@H](SC)NC[C@H]1C(=O)O", "relative_enthalpy_ev": 0.065}

### C11H12O3 (±0.03 eV)

{"isomer": "CC(=O)OCC(=O)c1ccc(C)cc1", "relative_enthalpy_ev": 0.000}
{"isomer": "COC(=O)C(=O)Cc1ccc(C)cc1", "relative_enthalpy_ev": 0.426}
{"isomer": "COc1ccc(CC(=C=O)CO)cc1", "relative_enthalpy_ev": 1.882}
{"isomer": "CC#CC[C@H](OC(C)=O)c1ccco1", "relative_enthalpy_ev": 2.253}
{"isomer": "CC#C[C@H](Cc1ccco1)OC(C)=O", "relative_enthalpy_ev": 2.294}

### C6H13N3O2 (±0.009 eV)

{"isomer": "C[C@H]1[C@H](NO)CCN1/C=N/O", "relative_enthalpy_ev": 0.000}
{"isomer": "C[C@H]1[C@@H](NO)CCN1/C=N/O", "relative_enthalpy_ev": 0.046}
{"isomer": "C[C@H]1[C@H](NO)CCN1/C=N\\O", "relative_enthalpy_ev": 0.058}
{"isomer": "C[C@H]1[C@@H](NO)CCN1/C=N\\O", "relative_enthalpy_ev": 0.103}

### C10H12ClNOS (±0.03 eV)

{"isomer": "CC(=O)NCSCc1ccc(Cl)cc1", "relative_enthalpy_ev": 0.000}
{"isomer": "C#C[C@]12CCC[C@@]1(Cl)N[C@@H](C(C)=O)S2", "relative_enthalpy_ev": 2.240}

### C9H16N2O2 (±0.01 eV)

{"isomer": "O/N=C/[C@H]1C[C@@H]2CNCC[C@H]2CO1", "relative_enthalpy_ev": 0.000}
{"isomer": "O/N=C/[C@H]1C[C@H]2CNCC[C@H]2CO1", "relative_enthalpy_ev": 0.012}
{"isomer": "O/N=C/[C@H]1C[C@@H]2CNCC[C@@H]2CO1", "relative_enthalpy_ev": 0.028}
{"isomer": "O/N=C/[C@H]1C[C@H]2CNCC[C@@H]2CO1", "relative_enthalpy_ev": 0.204}

### C4H3ClF3N (±0.008 eV)

{"isomer": "FC(F)(F)/N=C/C=C/Cl", "relative_enthalpy_ev": 0.000}
{"isomer": "FC(F)(F)/N=C/C=C\\Cl", "relative_enthalpy_ev": 0.017}
{"isomer": "FC(F)(F)/N=C\\C=C\\Cl", "relative_enthalpy_ev": 0.103}
{"isomer": "FC(F)(F)/N=C\\C=C/Cl", "relative_enthalpy_ev": 0.133}

### C16H13N (±0.012 eV)

{"isomer": "Cc1ccc(/C=C/c2ccc(C#N)cc2)cc1", "relative_enthalpy_ev": 0.000}
{"isomer": "Cc1ccc(/C=C\\c2ccc(C#N)cc2)cc1", "relative_enthalpy_ev": 0.128}

### C8H15O3P (±0.02 eV)

{"isomer": "CC(=O)C[C@H](OC(C)=O)P(C)C", "relative_enthalpy_ev": 0.000}
{"isomer": "CP(C)[C@H]1C(=O)OC[C@@H]1CCO", "relative_enthalpy_ev": 0.119}
{"isomer": "CC(=O)O[C@H](CC=O)CP(C)C", "relative_enthalpy_ev": 0.214}
{"isomer": "CP(C)CC(=O)/C=C(\\O)CCO", "relative_enthalpy_ev": 0.405}
{"isomer": "CC(=O)CC(=O)C[C@H](O)P(C)C", "relative_enthalpy_ev": 0.500}
{"isomer": "CP(C)C(=O)CCC(=O)CCO", "relative_enthalpy_ev": 0.518}
{"isomer": "CP(C)/C(O)=C/C(=O)CCCO", "relative_enthalpy_ev": 0.640}
{"isomer": "CP(C)CC(=O)C(=O)CCCO", "relative_enthalpy_ev": 0.660}
{"isomer": "C=C[C@H](OC(=O)CCO)P(C)C", "relative_enthalpy_ev": 0.827}
{"isomer": "COC/C(O)=C/C(=O)CP(C)C", "relative_enthalpy_ev": 0.939}
{"isomer": "CP(C)COC(=O)OCC1CC1", "relative_enthalpy_ev": 1.061}
{"isomer": "COCC(=O)/C=C\\[C@H](O)P(C)C", "relative_enthalpy_ev": 1.801}